Bond dissociation enthalpy by substituent (computed, gas phase, 298.15 K, ±2 kJ/mol):

| substituent | molecule | product | bond dissociation enthalpy (kJ/mol) |
| --- | --- | --- | --- |
| vinyl | C=CC1CN(O)CCO1 | C=C[C]1CN(O)CCO1 + [H] | 345.2 |
| amino | NC1CN(O)CCO1 | N[C]1CN(O)CCO1 + [H] | 399.2 |
| phenyl | ON1CCOC(c2ccccc2)C1 | ON1CCO[C](c2ccccc2)C1 + [H] | 361.2 |
| acetamido | CC(=O)NC1CN(O)CCO1 | CC(=O)N[C]1CN(O)CCO1 + [H] | 397.1 |
| isopropyl | CC(C)C1CN(O)CCO1 | CC(C)[C]1CN(O)CCO1 + [H] | 408.6 |
| hydroxy | OC1CN(O)CCO1 | O[C]1CN(O)CCO1 + [H] | 398.2 |
| ethynyl | C#CC1CN(O)CCO1 | C#C[C]1CN(O)CCO1 + [H] | 361.2 |
| methyl | CC1CN(O)CCO1 | C[C]1CN(O)CCO1 + [H] | 401.2 |
| methoxy | COC1CN(O)CCO1 | CO[C]1CN(O)CCO1 + [H] | 399.7 |
| ethyl | CCC1CN(O)CCO1 | CC[C]1CN(O)CCO1 + [H] | 402.3 |
| bromo | ON1CCOC(Br)C1 | ON1CCO[C](Br)C1 + [H] | 399.6 |
| fluoro | ON1CCOC(F)C1 | ON1CCO[C](F)C1 + [H] | 405.9 |
| mercapto | ON1CCOC(S)C1 | ON1CCO[C](S)C1 + [H] | 395.8 |
| cyano | N#CC1CN(O)CCO1 | N#C[C]1CN(O)CCO1 + [H] | 369.5 |
| tert-butyl | CC(C)(C)C1CN(O)CCO1 | CC(C)(C)[C]1CN(O)CCO1 + [H] | 394.7 |
| benzyl | ON1CCOC(Cc2ccccc2)C1 | ON1CCO[C](Cc2ccccc2)C1 + [H] | 402.2 |
| acetoxy | CC(=O)OC1CN(O)CCO1 | CC(=O)O[C]1CN(O)CCO1 + [H] | 407.8 |
| hydroxymethyl | OCC1CN(O)CCO1 | OC[C]1CN(O)CCO1 + [H] | 405.3 |
| chloro | ON1CCOC(Cl)C1 | ON1CCO[C](Cl)C1 + [H] | 404.9 |
| cyclopropyl | ON1CCOC(C2CC2)C1 | ON1CCO[C](C2CC2)C1 + [H] | 395.6 |